One bond to hydrogen stretched or pressed, computed positions (Å) and forces (eV/Å, ±0.009). Atoms in the order of the SMILES, hydrogens last

molecule                bond    relaxed length (Å)  length (Å)  force on H, away from its neighbour (eV/Å)  energy above the relaxed shape (eV)
N#CC[C@@H]([SiH3])CC=O  C3–H10  1.090               1.308       -3.955                                      0.529

# N#CC[C@@H]([SiH3])CC=O

atom x y z Fx Fy Fz
N1 2.529 -1.768 -1.594 0.047 -0.012 -0.058
C2 1.640 -1.637 -0.866 -0.076 0.068 0.275
C3 0.502 -1.404 0.027 1.231 0.727 3.024
C4 -0.383 -0.246 -0.470 0.121 0.045 0.226
Si5 -1.891 -0.049 0.666 0.014 0.005 0.027
C6 0.418 1.042 -0.658 0.006 -0.024 0.027
C7 0.875 1.666 0.628 -0.027 -0.030 0.028
O8 0.522 1.275 1.718 0.002 0.052 -0.028
H9 -0.071 -2.328 0.094 0.049 0.015 0.171
H10 0.961 -1.146 1.224 -1.371 -0.805 -3.622
H11 -0.774 -0.526 -1.451 0.011 -0.062 -0.035
H12 -2.288 1.370 0.734 0.002 0.004 0.001
H13 -3.004 -0.815 0.064 -0.009 -0.008 -0.007
H14 -1.634 -0.595 2.008 -0.004 -0.002 -0.008
H15 1.298 0.880 -1.288 0.013 0.000 -0.003
H16 -0.178 1.798 -1.177 -0.018 0.021 -0.017
H17 1.556 2.527 0.538 0.009 0.008 -0.002